**Geometry and vibrations, calculated (gas phase, Å, at the energy minimum)**

C=C(C)COC(=O)/C=C/Br, C7H9BrO2:

19
C7H9BrO2
H -0.57 0.65 -1.56
O -0.06 0.16 0.37
H 0.99 1.28 -1.02
H -0.72 -1.93 -2.13
H 2.81 0.16 -1.94
C -1.73 1.70 3.09
H -2.03 2.66 2.71
H 2.74 -1.63 -2.39
C -0.73 1.16 0.96
H -0.15 -2.33 -0.52
C 1.00 -0.82 -1.51
H -0.76 -0.15 2.73
C 0.18 -2.07 -1.53
O -1.01 2.20 0.41
C 2.25 -0.76 -1.97
C -1.07 0.81 2.35
H 0.74 -2.90 -1.94
C 0.33 0.41 -0.99
Br -2.20 1.39 4.87

Vibrational wavenumbers, cm⁻¹: 37, 44, 67, 91, 155, 176, 182, 216, 226, 283, 379, 401, 454, 551, 686, 706, 725, 804, 856, 862, 932, 967, 970, 988, 1000, 1036, 1064, 1086, 1178, 1261, 1264, 1320, 1336, 1404, 1421, 1459, 1486, 1502, 1509, 1656, 1714, 1777, 3036, 3056, 3102, 3120, 3135, 3147, 3221, 3225, 3237
Zero-point energy: 385.9 kJ/mol
Entropy at 298.15 K (vibrations below 60 cm^-1 counted as 60): 455.9 J/(mol K)
Rotational constants (GHz): 3.021, 0.254, 0.243

C=C(C)COC(=O)/C=C\Br, C7H9BrO2:

19
C7H9BrO2
C 0.60 -0.92 -0.20
H -0.14 -1.75 3.09
C 2.05 -1.63 1.65
H -0.90 -0.46 2.15
O -0.20 0.24 -2.42
H -1.11 -2.13 1.66
C -1.00 2.18 -1.25
H 2.91 -1.55 0.99
H 2.22 -1.97 2.66
H -1.90 3.91 -2.02
C -1.47 2.95 -2.24
Br -1.46 2.56 -4.06
H -1.08 2.56 -0.24
C -0.40 -1.42 2.09
H -0.07 -1.61 -0.72
C 0.82 -1.33 1.22
C -0.38 0.85 -1.40
O -0.03 0.38 -0.18
H 1.53 -0.86 -0.76

Vibrational wavenumbers, cm⁻¹: 18, 49, 59, 81, 127, 160, 189, 268, 290, 350, 394, 427, 501, 562, 634, 673, 726, 790, 822, 861, 931, 962, 963, 982, 1003, 1033, 1063, 1086, 1192, 1238, 1263, 1326, 1371, 1404, 1420, 1459, 1486, 1503, 1509, 1658, 1714, 1784, 3036, 3055, 3102, 3117, 3135, 3147, 3193, 3221, 3237
Zero-point energy: 386.2 kJ/mol
Entropy at 298.15 K (vibrations below 60 cm^-1 counted as 60): 452.3 J/(mol K)
Rotational constants (GHz): 3.698, 0.293, 0.282

C[Si](C)(C)[C@H]1O[C@H](S(C)(=O)=O)[C@]23CCC[C@H]2CC[C@@H]3S1, C14H26O3S2Si:

46
C14H26O3S2Si
H -1.20 0.60 3.02
H 3.57 -3.97 -1.53
H 0.19 1.02 4.06
H 2.38 -2.17 2.20
Si 2.31 -2.27 -0.26
C -2.52 2.88 0.07
H 3.28 -0.35 -1.49
C -0.12 0.52 3.15
C -2.23 1.39 0.28
H -2.49 2.79 -2.09
H 1.81 -3.76 1.66
C 2.55 -3.57 -1.57
H -3.59 3.09 0.10
H -0.07 2.26 -2.16
C -1.29 0.01 -1.53
H 1.86 -4.41 -1.44
H -4.05 0.16 0.36
C -0.90 1.11 -0.49
C -3.29 0.46 -0.36
H 2.39 -3.16 -2.57
H 3.36 -0.08 0.26
H -3.80 1.00 -1.16
H 4.50 -1.18 -0.52
H 0.14 3.01 -0.57
H -1.59 0.51 -2.45
O 2.12 1.18 2.07
C -2.50 -0.70 -0.94
H 0.21 -0.51 3.13
O 0.15 -0.77 0.67
H -3.04 -1.27 -1.69
H 1.20 0.75 -0.27
C 0.29 0.59 0.31
H -2.14 1.14 1.34
H -0.17 -2.55 -0.20
S 0.11 -1.03 -2.02
H -2.03 3.46 0.85
C 3.46 -0.83 -0.53
H -1.75 4.25 -1.46
C -1.88 3.19 -1.28
O 0.22 2.76 1.85
C 0.49 -1.70 -0.38
C 2.52 -2.96 1.46
S 0.72 1.41 1.87
C -0.55 2.44 -1.19
H -2.19 -1.39 -0.15
H 3.53 -3.36 1.59

Vibrational wavenumbers, cm⁻¹: 29, 36, 46, 72, 85, 117, 136, 149, 152, 156, 162, 167, 176, 191, 202, 206, 215, 218, 235, 250, 259, 277, 289, 308, 353, 396, 401, 418, 452, 481, 505, 517, 547, 585, 591, 604, 654, 676, 687, 698, 706, 711, 747, 762, 784, 806, 826, 835, 843, 867, 875, 878, 893, 913, 928, 946, 954, 971, 979, 981, 989, 1010, 1018, 1055, 1074, 1091, 1101, 1128, 1151, 1161, 1164, 1184, 1204, 1214, 1241, 1264, 1278, 1287, 1291, 1291, 1296, 1297, 1307, 1325, 1334, 1338, 1344, 1352, 1353, 1360, 1364, 1373, 1375, 1452, 1456, 1459, 1463, 1464, 1470, 1472, 1485, 1490, 1491, 1496, 1506, 1514, 3024, 3026, 3027, 3028, 3030, 3032, 3034, 3041, 3050, 3056, 3059, 3069, 3092, 3099, 3105, 3106, 3108, 3109, 3111, 3113, 3114, 3114, 3117, 3120, 3173, 3199
Zero-point energy: 1016.2 kJ/mol
Entropy at 298.15 K (vibrations below 60 cm^-1 counted as 60): 648.8 J/(mol K)
Rotational constants (GHz): 0.409, 0.240, 0.186

C[Si](C)(C)[C@H]1O[C@H](S(C)(=O)=O)[C@]23CCC[C@@H]2CC[C@@H]3S1, C14H26O3S2Si:

46
C14H26O3S2Si
S -1.45 -0.61 1.67
H 1.00 -1.40 0.53
H -0.58 -0.51 -2.98
H 3.04 2.26 0.11
C -0.44 -0.73 -1.92
C -0.70 0.15 3.09
H 0.38 0.04 3.04
C 1.38 -0.48 0.08
H 4.72 1.73 0.25
H -3.76 0.84 0.11
H -1.22 1.75 -2.77
H -0.70 -2.53 -0.72
H 3.79 1.35 -1.21
H -4.53 0.96 -1.47
H -2.68 -0.04 -2.57
C -1.23 0.34 -1.16
C -2.74 2.23 -1.26
H -1.12 -2.74 -2.41
H -2.69 2.87 -0.38
H -3.19 2.83 -2.05
C -2.65 -0.15 -1.48
S 1.35 -0.67 -1.71
C -0.82 0.49 0.34
H 2.55 0.89 2.83
C 3.74 1.45 -0.12
H -0.99 1.20 3.13
C 3.12 0.02 2.52
H -1.12 -0.39 3.93
C -1.17 -2.05 -1.57
H 2.69 -0.87 2.99
H 5.23 -1.46 0.48
O -0.91 -1.94 1.58
H -3.36 -2.17 -1.86
O -2.87 -0.43 1.79
H 4.14 0.13 2.91
H -2.88 -1.91 -0.19
Si 3.16 -0.14 0.66
C -1.31 1.77 -1.69
O 0.57 0.63 0.52
C -3.57 0.95 -0.96
C 4.20 -1.59 0.14
H 4.21 -1.70 -0.94
H -0.52 2.42 -1.31
C -2.64 -1.65 -1.22
H -1.24 1.43 0.69
H 3.83 -2.52 0.57

Vibrational wavenumbers, cm⁻¹: 29, 35, 70, 89, 99, 125, 135, 142, 148, 157, 167, 176, 179, 184, 190, 205, 209, 218, 235, 237, 254, 266, 285, 305, 348, 355, 401, 414, 462, 480, 497, 524, 552, 577, 612, 625, 654, 668, 683, 702, 713, 742, 754, 764, 772, 789, 806, 832, 847, 868, 869, 882, 885, 896, 915, 932, 947, 965, 971, 978, 984, 1003, 1023, 1037, 1080, 1098, 1113, 1141, 1164, 1173, 1184, 1200, 1215, 1244, 1253, 1258, 1272, 1284, 1290, 1291, 1297, 1299, 1307, 1316, 1327, 1329, 1335, 1349, 1353, 1366, 1378, 1391, 1424, 1454, 1456, 1459, 1461, 1462, 1467, 1474, 1480, 1497, 1499, 1510, 1528, 1533, 2967, 3025, 3029, 3030, 3048, 3051, 3053, 3057, 3060, 3067, 3072, 3077, 3080, 3096, 3107, 3111, 3111, 3113, 3114, 3119, 3121, 3126, 3140, 3143, 3166, 3200
Zero-point energy: 1017.8 kJ/mol
Entropy at 298.15 K (vibrations below 60 cm^-1 counted as 60): 646.1 J/(mol K)
Rotational constants (GHz): 0.430, 0.227, 0.196